Computed conformers of C=C(C)C(C[C@H]1CO1)(OC)OC (gas phase, atoms numbered as in the SMILES, hydrogens last, machine-learned potential, ±0.1 kcal/mol)

conformer: shape, energy above the lowest (kcal/mol)
- 1: C1-C2-C4-C5 -120°; C2-C4-C5-C6 59°; C4-C5-C6-C7 -159°; C2-C4-O9-C10 -58°; C2-C4-O11-C12 179°, 0.00
- 2: C1-C2-C4-C5 115°; C2-C4-C5-C6 -63°; C4-C5-C6-C7 104°; C2-C4-O9-C10 61°; C2-C4-O11-C12 179°, 0.14
- 3: C1-C2-C4-C5 -78°; C2-C4-C5-C6 -61°; C4-C5-C6-C7 98°; C2-C4-O9-C10 178°; C2-C4-O11-C12 64°, 1.10
- 4: C1-C2-C4-C5 -95°; C2-C4-C5-C6 56°; C4-C5-C6-C7 88°; C2-C4-O9-C10 175°; C2-C4-O11-C12 69°, 1.55
- 5: C1-C2-C4-C5 -99°; C2-C4-C5-C6 52°; C4-C5-C6-C7 -159°; C2-C4-O9-C10 70°; C2-C4-O11-C12 174°, 1.64